Effects of one substituent (computed, gas phase, 298.15 K, from a machine-learned potential, ±0.6 kcal/mol)

Bond dissociation enthalpy:

substituent: molecule; product; bond dissociation enthalpy (kcal/mol)
formyl: CN(C)c1cccc(S(=O)(=O)NCC=O)c1; CN(C)c1cccc([S](=O)=O)c1 + [NH]CC=O; 74.3
hydroxymethyl: CN(C)c1cccc(S(=O)(=O)NCCO)c1; CN(C)c1cccc([S](=O)=O)c1 + [NH]CCO; 74.6
acetamido: CC(=O)NCNS(=O)(=O)c1cccc(N(C)C)c1; CC(=O)NC[NH] + CN(C)c1cccc([S](=O)=O)c1; 78.7
cyclopropyl: CN(C)c1cccc(S(=O)(=O)NCC2CC2)c1; CN(C)c1cccc([S](=O)=O)c1 + [NH]CC1CC1; 74.6
methoxycarbonyl: COC(=O)CNS(=O)(=O)c1cccc(N(C)C)c1; COC(=O)C[NH] + CN(C)c1cccc([S](=O)=O)c1; 74.8

Deprotonation enthalpy:

substituent: molecule; product; deprotonation enthalpy (kcal/mol)
dimethylamino: COC(=O)C(O)C(=O)OCN(C)C; COC(=O)[C-](O)C(=O)OCN(C)C; 347.4
acetamido: COC(=O)C(O)C(=O)OCNC(C)=O; COC(=O)[C-](O)C(=O)OCNC(C)=O; 343.5
acetyl: COC(=O)C(O)C(=O)OCC(C)=O; COC(=O)[C-](O)C(=O)OCC(C)=O; 341.5
acetoxy: COC(=O)C(O)C(=O)OCOC(C)=O; COC(=O)[C-](O)C(=O)OCOC(C)=O; 342.6
amino: COC(=O)C(O)C(=O)OCN; COC(=O)[C-](O)C(=O)OCN; 347.2

Imine formation with methylamine with CN:

substituent: molecule; product; reaction enthalpy (kcal/mol)
methoxy: COCC(=O)COP(=O)(O)O; CN=C(COC)COP(=O)(O)O + O; -2.1
methyl: CCC(=O)COP(=O)(O)O; CCC(COP(=O)(O)O)=NC + O; -2.6
ethyl: CCCC(=O)COP(=O)(O)O; CCCC(COP(=O)(O)O)=NC + O; -3.2
methylthio: CSCC(=O)COP(=O)(O)O; CN=C(COP(=O)(O)O)CSC + O; -1.4
methoxycarbonyl: COC(=O)CC(=O)COP(=O)(O)O; CN=C(COP(=O)(O)O)CC(=O)OC + O; -2.6